Computed electron affinities of radicals (gas phase, 298.15 K, machine-learned potential, ±0.5 kcal/mol)

| radical | anion | electron affinity (kcal/mol) |
| --- | --- | --- |
| C#CCC=NCC[NH] | C#CCC=NCC[NH-] | 25.3 |
| C#CCC=N[CH]C(C)=O | C#CCC=N[CH-]C(C)=O | 45.8 |
| C#CCC=NCC([CH2])=O | C#CCC=NCC([CH2-])=O | 48.8 |
| C#CCC=N[CH]C(=O)O | C#CCC=N[CH-]C(=O)O | 49.5 |
| C#CCN=CCC([CH2])=O | C#CCN=CCC([CH2-])=O | 50.4 |
| C#CCC=NCC[O] | C#CCC=NCC[O-] | 50.8 |
| C#CCN=C[CH]C(C)=O | C#CCN=C[CH-]C(C)=O | 56.7 |
| [C]#CCC=NCC=C | [C-]#CCC=NCC=C | 71.7 |
| [C]#CCC=NCOC | [C-]#CCC=NCOC | 72.2 |
| [C]#CCN=CCC | [C-]#CCN=CCC | 72.8 |
| [C]#CCC=NCSC | [C-]#CCC=NCSC | 73.3 |
| [C]#CCC=NCCN | [C-]#CCC=NCCN | 73.4 |
| [C]#CCC=NCCl | [C-]#CCC=NCCl | 75.9 |
| [C]#CCN=CCBr | [C-]#CCN=CCBr | 76.5 |
| [C]#CCC=NCCO | [C-]#CCC=NCCO | 76.9 |
| [C]#CCC=NCC(C)=O | [C-]#CCC=NCC(C)=O | 77.4 |
| [C]#CCN=CCC(C)=O | [C-]#CCN=CCC(C)=O | 77.9 |
| [C]#CCC=NCC(=O)O | [C-]#CCC=NCC(=O)O | 80.9 |
| [C]#CCC=NC[N+](=O)[O-] | [C-]#CCC=NC[N+](=O)[O-] | 81.2 |
| C#CCC=NCC([O])=O | C#CCC=NCC(=O)[O-] | 85.8 |